## Calculated conformers (isolated molecules, atoms numbered as in the SMILES, hydrogens last, ±0.4 kJ/mol)

### Nc1ccc2c(c1S(N)(=O)=O)N(CCO)CCC2

conformer	shape	energy above the lowest (kJ/mol)
1	H19-N1-C2-C3 20°; C6-C7-S8-N9 -42°; C7-S8-N9-H23 66°; C6-N12-C13-C14 157°; N12-C13-C14-O15 -54°; hydrogen bond N1-H···O10 1.89 Å; hydrogen bond N9-H···O15 2.25 Å; hydrogen bond O15-H···O11 2.01 Å	0.00
2	H19-N1-C2-C3 162°; C6-C7-S8-N9 73°; C7-S8-N9-H23 -106°; C6-N12-C13-C14 156°; N12-C13-C14-O15 -52°; hydrogen bond N1-H···O11 1.87 Å; hydrogen bond N9-H···O15 1.95 Å; hydrogen bond O15-H···O10 2.19 Å	12.21
3	H19-N1-C2-C3 -159°; C6-C7-S8-N9 46°; C7-S8-N9-H23 75°; C6-N12-C13-C14 13°; N12-C13-C14-O15 70°; hydrogen bond N1-H···O10 1.90 Å	13.74
4	H19-N1-C2-C3 -158°; C6-C7-S8-N9 44°; C7-S8-N9-H23 -90°; C6-N12-C13-C14 -166°; N12-C13-C14-O15 47°; hydrogen bond N1-H···O11 1.90 Å; hydrogen bond N9-H···O15 2.04 Å	16.95
5	H19-N1-C2-C3 154°; C6-C7-S8-N9 -36°; C7-S8-N9-H23 -85°; C6-N12-C13-C14 -36°; N12-C13-C14-O15 169°; hydrogen bond N1-H···O10 1.92 Å	26.33

### Nc1ccc2c(n1)C[C@@H](B(O)O)C2

conformer	shape	energy above the lowest (kJ/mol)
1	H14-N1-C2-C3 164°; C8-C9-B10-O11 -152°; C9-B10-O11-H21 4°; C9-B10-O12-H22 -4°	0.00
2	H14-N1-C2-C3 29°; C8-C9-B10-O11 81°; C9-B10-O11-H21 3°; C9-B10-O12-H22 -3°	0.34
3	H14-N1-C2-C3 163°; C8-C9-B10-O11 18°; C9-B10-O11-H21 178°; C9-B10-O12-H22 -177°	1.64
4	H14-N1-C2-C3 163°; C8-C9-B10-O11 100°; C9-B10-O11-H21 -177°; C9-B10-O12-H22 177°	1.66

### Nc1ccc2c[nH]cc2c1COc1ccc(OC(F)(F)F)cc1

conformer	shape	energy above the lowest (kJ/mol)
1	H24-N1-C2-C3 23°; C9-C10-C11-O12 -133°; C10-C11-O12-C13 69°; C11-O12-C13-C14 179°; C15-C16-O17-C18 179°	0.00
2	H24-N1-C2-C3 22°; C9-C10-C11-O12 -132°; C10-C11-O12-C13 70°; C11-O12-C13-C14 178°; C15-C16-O17-C18 159°	0.10
3	H24-N1-C2-C3 -22°; C9-C10-C11-O12 132°; C10-C11-O12-C13 -70°; C11-O12-C13-C14 -179°; C15-C16-O17-C18 -21°	0.47
4	H24-N1-C2-C3 153°; C9-C10-C11-O12 -132°; C10-C11-O12-C13 70°; C11-O12-C13-C14 -1°; C15-C16-O17-C18 167°	0.57
5	H24-N1-C2-C3 -145°; C9-C10-C11-O12 116°; C10-C11-O12-C13 -180°; C11-O12-C13-C14 1°; C15-C16-O17-C18 91°	1.72

### Nc1ccc2cccc(S(N)(=O)=O)c2c1

conformer	shape	energy above the lowest (kJ/mol)
1	H16-N1-C2-C3 28°; C8-C9-S10-N11 111°; C9-S10-N11-H23 62°	0.00
2	H16-N1-C2-C3 -164°; C8-C9-S10-N11 111°; C9-S10-N11-H23 -67°	2.13
3	H16-N1-C2-C3 161°; C8-C9-S10-N11 114°; C9-S10-N11-H23 -96°	2.32
4	H16-N1-C2-C3 -163°; C8-C9-S10-N11 1°; C9-S10-N11-H23 -117°	6.90

### Nc1ccc2ccnnc2c1COC1CCNCC1

conformer	shape	energy above the lowest (kJ/mol)
1	H20-N1-C2-C3 18°; C10-C11-C12-O13 -123°; C11-C12-O13-C14 64°; C12-O13-C14-C15 66°; O13 on C14 equatorial; hydrogen bond N1-H···O13 2.10 Å	0.00
2	H20-N1-C2-C3 -18°; C10-C11-C12-O13 129°; C11-C12-O13-C14 -96°; C12-O13-C14-C15 64°; O13 on C14 equatorial; hydrogen bond N1-H···O13 2.04 Å	4.73
3	H20-N1-C2-C3 -150°; C10-C11-C12-O13 124°; C11-C12-O13-C14 -172°; C12-O13-C14-C15 167°; O13 on C14 equatorial; hydrogen bond N1-H···O13 2.07 Å	6.08
4	H20-N1-C2-C3 -151°; C10-C11-C12-O13 125°; C11-C12-O13-C14 -176°; C12-O13-C14-C15 76°; O13 on C14 equatorial; hydrogen bond N1-H···O13 2.06 Å	7.87
5	H20-N1-C2-C3 -18°; C10-C11-C12-O13 130°; C11-C12-O13-C14 -89°; C12-O13-C14-C15 -68°; O13 on C14 equatorial; hydrogen bond N1-H···O13 2.04 Å	11.28

### Nc1ccc2ccnnc2c1S(=O)(=O)c1nncc(Br)n1

conformer	shape	energy above the lowest (kJ/mol)
1	H22-N1-C2-C3 169°; C10-C11-S12-O13 64°; C11-S12-C15-N16 -43°; hydrogen bond N1-H···O14 1.90 Å	0.00
2	H22-N1-C2-C3 -171°; C10-C11-S12-O13 163°; C11-S12-C15-N16 -146°; hydrogen bond N1-H···O13 1.90 Å	3.40